Distorted molecules: calculated positions (Å), relaxed positions (Å), forces (kcal/mol/Å, ±0.2) and work on the way back, half of force times distance (kcal/mol); atoms in the order of the SMILES, hydrogens last

C#CC/C=C\OCOc1ccccc1:

atom x y z x0 y0 z0 Fx Fy Fz work
C1 2.854 -2.330 -4.386 2.734 -2.392 -4.300 192.3 -82.2 -238.3 -19.2
C2 2.223 -2.065 -3.531 1.946 -1.975 -3.490 -306.4 111.8 323.4 54.1
C3 0.978 -1.554 -2.534 0.982 -1.448 -2.522 81.0 83.1 -130.3 3.8
C4 0.795 0.039 -2.779 0.773 0.031 -2.678 45.7 -86.2 119.1 5.9
C5 0.928 0.792 -1.688 0.936 0.912 -1.696 -3.5 108.2 -18.8 6.6
O6 1.284 0.482 -0.442 1.352 0.531 -0.448 22.0 -51.7 -0.3 -0.5
C7 1.252 1.501 0.441 1.273 1.541 0.520 49.9 -3.7 89.1 4.0
O8 0.042 1.863 0.869 -0.041 1.916 0.817 -100.9 20.7 1.0 4.7
C9 -0.895 1.059 1.516 -0.799 1.044 1.559 31.6 -18.6 17.0 2.0
C10 -2.081 1.658 1.933 -2.011 1.553 2.019 137.6 -300.3 35.9 22.1
C11 -2.700 0.736 2.789 -2.847 0.755 2.785 -177.9 109.3 37.5 14.0
C12 -2.506 -0.511 3.120 -2.481 -0.551 3.099 41.7 -103.7 50.0 2.1
C13 -1.184 -1.027 2.760 -1.273 -1.049 2.632 -220.9 101.9 92.0 2.8
C14 -0.538 -0.364 1.978 -0.425 -0.262 1.854 213.3 181.8 -228.2 35.5
H15 3.543 -2.704 -5.033 3.430 -2.768 -5.007 28.3 -11.1 -34.4 -1.7
H16 1.226 -1.603 -1.569 1.327 -1.665 -1.511 30.4 -14.3 82.9 4.4
H17 0.015 -1.884 -2.655 0.033 -1.971 -2.656 -40.9 -45.1 -23.6 1.6
H18 0.369 0.541 -3.515 0.479 0.410 -3.646 -33.1 32.4 -88.6 1.9
H19 0.861 1.982 -1.676 0.760 1.972 -1.827 -9.0 -57.7 -23.2 2.5
H20 1.733 2.444 0.238 1.752 2.452 0.162 5.5 4.5 -33.3 1.3
H21 1.772 1.229 1.390 1.780 1.152 1.401 8.6 -20.1 -20.7 0.7
H22 -2.334 2.510 1.830 -2.275 2.571 1.770 -73.9 247.3 -35.0 6.4
H23 -3.792 1.205 3.251 -3.785 1.156 3.140 66.9 -29.5 -30.2 2.6
H24 -3.171 -1.247 3.753 -3.132 -1.171 3.698 25.7 50.2 -29.7 3.2
H25 -1.058 -1.909 2.873 -0.981 -2.064 2.860 49.3 -248.5 46.3 20.9
H26 0.486 -0.762 1.415 0.492 -0.678 1.468 -63.1 22.0 40.3 1.8

Sum of the work: 183.4 kcal/mol. Energy above the relaxed shape: 183.4 kcal/mol

CP(C)[C@@H](C[SiH3])CC=O:

atom x y z x0 y0 z0 Fx Fy Fz work
C1 -0.586 1.643 -1.824 -0.586 1.643 -1.824 0.7 -0.1 0.3 0.0
P2 -1.245 0.660 -0.421 -1.245 0.660 -0.421 -0.3 0.4 -0.2 0.0
C3 -2.257 -0.537 -1.381 -2.257 -0.537 -1.381 -0.2 -0.2 0.2 0.0
C4 0.235 -0.402 -0.070 0.235 -0.402 -0.070 -0.1 1.3 -1.0 0.0
C5 1.449 0.446 0.346 1.449 0.446 0.346 0.0 0.2 0.6 0.0
Si6 1.210 1.724 1.706 1.210 1.724 1.706 0.3 0.2 -0.7 0.0
C7 -0.118 -1.427 1.004 -0.118 -1.427 1.004 15.3 -6.6 -7.6 0.0
C8 0.872 -2.552 1.138 0.872 -2.552 1.138 132.9 -23.7 -103.6 0.0
O9 2.006 -2.768 0.263 1.817 -2.732 0.410 -160.2 30.2 123.7 24.8
H10 0.098 2.408 -1.461 0.098 2.408 -1.461 -0.2 -0.1 -0.1 0.0
H11 -0.068 1.015 -2.552 -0.068 1.015 -2.552 -0.2 0.0 0.2 0.0
H12 -1.415 2.147 -2.319 -1.415 2.147 -2.319 -0.2 0.1 -0.1 0.0
H13 -1.673 -1.021 -2.167 -1.673 -1.021 -2.167 0.0 0.0 -0.1 0.0
H14 -3.092 -0.005 -1.836 -3.092 -0.005 -1.836 0.2 -0.1 0.1 0.0
H15 -2.674 -1.300 -0.726 -2.674 -1.300 -0.726 -0.2 0.1 -0.1 0.0
H16 0.490 -0.947 -0.984 0.490 -0.947 -0.984 0.1 -0.4 0.6 0.0
H17 2.257 -0.223 0.652 2.257 -0.223 0.652 -0.3 -0.4 -0.4 0.0
H18 1.836 0.982 -0.525 1.836 0.982 -0.525 -0.2 -0.1 0.0 0.0
H19 2.546 2.184 2.139 2.546 2.184 2.139 -0.1 0.0 0.1 0.0
H20 0.511 1.158 2.878 0.511 1.158 2.878 -0.2 -0.3 0.3 0.0
H21 0.449 2.895 1.228 0.449 2.895 1.228 0.0 0.0 0.1 0.0
H22 -1.084 -1.906 0.808 -1.084 -1.906 0.808 -0.1 -1.1 -0.3 0.0
H23 -0.226 -0.957 1.986 -0.226 -0.957 1.986 0.9 -0.6 0.6 0.0
H24 0.671 -3.252 1.971 0.671 -3.252 1.971 12.1 1.2 -12.8 0.0

Sum of the work: 24.8 kcal/mol. Energy above the relaxed shape: 32.4 kcal/mol

F/C=C/C=C\C1CCC1:

atom x y z x0 y0 z0 Fx Fy Fz work
F1 -2.509 -3.193 2.164 -2.522 -3.265 2.219 -7.9 -17.4 6.6 0.9
C2 -1.238 -3.034 1.810 -1.253 -3.028 1.854 40.5 61.0 -24.9 -0.7
C3 -0.944 -1.763 1.196 -0.914 -1.919 1.202 47.7 -169.7 69.3 14.2
C4 0.387 -1.576 0.820 0.461 -1.663 0.810 99.0 0.1 -39.5 3.9
C5 0.955 -0.569 0.017 0.901 -0.580 0.149 -101.5 -53.4 87.2 8.8
C6 0.010 0.559 -0.345 0.098 0.573 -0.329 199.9 1.7 -41.8 8.5
C7 0.635 1.966 0.019 0.562 2.003 0.054 -186.6 18.5 55.0 8.1
C8 0.113 2.463 -1.320 0.143 2.473 -1.356 8.5 -98.8 20.9 -0.7
C9 0.440 0.903 -1.873 0.240 1.002 -1.813 -376.2 81.7 111.1 45.0
H10 -0.516 -3.892 2.085 -0.580 -3.821 2.148 -32.0 37.3 -10.9 2.0
H11 -1.788 -1.295 1.007 -1.691 -1.204 0.972 -77.7 68.6 -23.8 -0.2
H12 1.127 -2.442 1.111 1.183 -2.423 1.085 -36.8 37.8 -8.5 -0.6
H13 2.008 -0.674 -0.051 1.963 -0.526 -0.073 16.5 18.8 -18.0 1.2
H14 -0.982 0.472 -0.120 -0.958 0.459 -0.086 -54.6 -11.2 2.3 -0.5
H15 1.626 1.869 0.135 1.645 2.031 0.171 79.7 3.5 11.5 1.2
H16 -0.018 2.480 0.968 0.097 2.470 0.919 56.4 -28.0 -48.4 4.6
H17 -0.861 2.894 -1.319 -0.887 2.823 -1.366 -27.6 -19.0 1.9 1.0
H18 0.647 3.176 -1.695 0.773 3.204 -1.857 81.6 94.8 -60.0 11.3
H19 1.231 0.802 -2.309 1.239 0.768 -2.181 209.9 -37.7 -95.1 -4.6
H20 -0.548 0.561 -2.449 -0.497 0.625 -2.519 61.4 11.6 5.1 1.8

Sum of the work: 105.0 kcal/mol. Energy above the relaxed shape: 106.2 kcal/mol

C=CC[C@@H]1CC[C@@H](CC#N)C1=O:

atom x y z x0 y0 z0 Fx Fy Fz work
C1 0.957 -0.668 -3.938 1.001 -0.592 -3.800 7.8 212.4 158.9 19.2
C2 1.229 -0.969 -2.659 1.279 -1.027 -2.572 31.1 -45.4 39.7 3.8
C3 1.650 -0.111 -1.322 1.496 -0.138 -1.389 -453.7 76.8 -183.4 40.0
C4 0.393 -0.532 -0.382 0.458 -0.377 -0.299 34.4 321.3 -80.8 22.7
C5 -1.087 0.026 -0.808 -0.995 -0.050 -0.649 65.3 -200.0 176.6 24.6
C6 -1.466 0.281 0.771 -1.662 0.175 0.712 -376.2 -216.4 -175.0 53.5
C7 -0.664 1.011 1.380 -0.615 0.964 1.496 249.6 16.8 191.8 16.8
C8 -0.705 0.857 3.026 -0.671 0.909 3.020 113.0 42.6 -118.9 3.4
C9 -0.712 -0.413 3.456 -0.688 -0.472 3.505 -5.9 -13.9 18.6 0.8
N10 -0.737 -1.449 3.903 -0.713 -1.577 3.842 -1.3 -78.3 25.6 4.2
C11 0.708 0.508 0.810 0.716 0.448 0.951 103.9 -8.8 152.9 11.5
O12 1.819 0.689 1.686 1.793 0.677 1.445 -132.0 -28.6 -139.3 18.7
H13 1.030 -1.261 -4.662 0.847 -1.277 -4.621 -4.4 -111.7 -134.1 -1.5
H14 0.918 0.572 -4.114 0.929 0.467 -4.014 2.8 -81.0 -1.3 4.2
H15 1.264 -2.071 -2.347 1.343 -2.095 -2.390 1.9 28.9 -19.2 0.1
H16 1.152 0.904 -1.715 1.457 0.908 -1.702 63.8 -28.5 27.3 9.8
H17 2.470 -0.338 -1.132 2.484 -0.310 -0.958 304.3 -62.0 85.3 8.7
H18 0.585 -1.331 -0.004 0.512 -1.421 0.033 23.0 -232.2 94.8 11.4
H19 -1.548 -0.866 -1.187 -1.475 -0.830 -1.234 -22.0 13.8 -17.3 -0.1
H20 -1.044 0.895 -1.173 -1.026 0.870 -1.241 4.7 143.5 -89.8 1.3
H21 -2.606 0.715 0.721 -2.616 0.693 0.641 53.0 -11.5 1.6 -0.2
H22 -1.889 -0.780 1.332 -1.837 -0.788 1.199 47.2 55.3 -36.5 3.4
H23 -0.660 1.966 1.351 -0.664 2.018 1.201 -11.4 152.9 -24.0 5.8
H24 0.138 1.454 3.346 0.208 1.407 3.430 25.8 -15.1 2.2 1.4
H25 -1.355 1.514 3.294 -1.558 1.417 3.395 -124.6 69.1 44.4 11.5

Sum of the work: 275.1 kcal/mol. Energy above the relaxed shape: 269.6 kcal/mol